Castle cut from zinc sulfide, Zn22S22, computed:

Root-mean-square spreads of the atoms along three axes (Å): as cut 4.3 × 4.2 × 2.7, relaxed 3.6 × 2.4 × 2.0

Energy released: 43.4 eV, ±2%